**Effects of one substituent (computed, isolated molecules, 298.15 K, from a machine-learned potential, ±0.5 kcal/mol)**

Bond dissociation enthalpy

substituent	molecule	product	bond dissociation enthalpy (kcal/mol)
dimethylamino	CN(C)CC(=O)c1cccc(N(C)C)c1	[CH2]N(C)C + CN(C)c1cccc([C]=O)c1	74.3
amino	CN(C)CC(=O)c1cccc(N)c1	[CH2]N(C)C + Nc1cccc([C]=O)c1	74.4
methyl	Cc1cccc(C(=O)CN(C)C)c1	Cc1cccc([C]=O)c1 + [CH2]N(C)C	74.5
aminomethyl	CN(C)CC(=O)c1cccc(CN)c1	[CH2]N(C)C + NCc1cccc([C]=O)c1	74.5
cyclopropyl	CN(C)CC(=O)c1cccc(C2CC2)c1	[CH2]N(C)C + O=[C]c1cccc(C2CC2)c1	74.6
ethyl	CCc1cccc(C(=O)CN(C)C)c1	CCc1cccc([C]=O)c1 + [CH2]N(C)C	74.6
H	CN(C)CC(=O)c1ccccc1	[CH2]N(C)C + O=[C]c1ccccc1	74.6
isopropyl	CC(C)c1cccc(C(=O)CN(C)C)c1	CC(C)c1cccc([C]=O)c1 + [CH2]N(C)C	74.7
methoxy	COc1cccc(C(=O)CN(C)C)c1	COc1cccc([C]=O)c1 + [CH2]N(C)C	74.7
methylthio	CSc1cccc(C(=O)CN(C)C)c1	CSc1cccc([C]=O)c1 + [CH2]N(C)C	74.8
hydroxymethyl	CN(C)CC(=O)c1cccc(CO)c1	[CH2]N(C)C + O=[C]c1cccc(CO)c1	74.8
tert-butyl	CN(C)CC(=O)c1cccc(C(C)(C)C)c1	[CH2]N(C)C + CC(C)(C)c1cccc([C]=O)c1	74.9
hydroxy	CN(C)CC(=O)c1cccc(O)c1	[CH2]N(C)C + O=[C]c1cccc(O)c1	74.9
mercapto	CN(C)CC(=O)c1cccc(S)c1	[CH2]N(C)C + O=[C]c1cccc(S)c1	75.0
vinyl	C=Cc1cccc(C(=O)CN(C)C)c1	C=Cc1cccc([C]=O)c1 + [CH2]N(C)C	75.0
acetamido	CC(=O)Nc1cccc(C(=O)CN(C)C)c1	CC(=O)Nc1cccc([C]=O)c1 + [CH2]N(C)C	75.0
phenyl	CN(C)CC(=O)c1cccc(-c2ccccc2)c1	[CH2]N(C)C + O=[C]c1cccc(-c2ccccc2)c1	75.1
acetoxy	CC(=O)Oc1cccc(C(=O)CN(C)C)c1	CC(=O)Oc1cccc([C]=O)c1 + [CH2]N(C)C	75.1
fluoro	CN(C)CC(=O)c1cccc(F)c1	[CH2]N(C)C + O=[C]c1cccc(F)c1	75.2
ethynyl	C#Cc1cccc(C(=O)CN(C)C)c1	C#Cc1cccc([C]=O)c1 + [CH2]N(C)C	75.2
methoxycarbonyl	COC(=O)c1cccc(C(=O)CN(C)C)c1	COC(=O)c1cccc([C]=O)c1 + [CH2]N(C)C	75.4
chloro	CN(C)CC(=O)c1cccc(Cl)c1	[CH2]N(C)C + O=[C]c1cccc(Cl)c1	75.4
bromo	CN(C)CC(=O)c1cccc(Br)c1	[CH2]N(C)C + O=[C]c1cccc(Br)c1	75.4
acetyl	CC(=O)c1cccc(C(=O)CN(C)C)c1	CC(=O)c1cccc([C]=O)c1 + [CH2]N(C)C	75.4
formyl	CN(C)CC(=O)c1cccc(C=O)c1	[CH2]N(C)C + O=[C]c1cccc(C=O)c1	75.6
carboxy	CN(C)CC(=O)c1cccc(C(=O)O)c1	[CH2]N(C)C + O=[C]c1cccc(C(=O)O)c1	75.6
carbamoyl	CN(C)CC(=O)c1cccc(C(N)=O)c1	[CH2]N(C)C + NC(=O)c1cccc([C]=O)c1	75.6
trifluoromethyl	CN(C)CC(=O)c1cccc(C(F)(F)F)c1	[CH2]N(C)C + O=[C]c1cccc(C(F)(F)F)c1	75.9
cyano	CN(C)CC(=O)c1cccc(C#N)c1	[CH2]N(C)C + N#Cc1cccc([C]=O)c1	76.3
nitro	CN(C)CC(=O)c1cccc([N+](=O)[O-])c1	[CH2]N(C)C + O=[C]c1cccc([N+](=O)[O-])c1	76.6
methylsulfonyl	CN(C)CC(=O)c1cccc(S(C)(=O)=O)c1	[CH2]N(C)C + CS(=O)(=O)c1cccc([C]=O)c1	76.6

Deprotonation enthalpy

substituent	molecule	product	deprotonation enthalpy (kcal/mol)
carboxy	CC(=O)NCNC(=O)NCC(=O)O	CC(=O)NCNC(=O)[N-]CC(=O)O	333.7
methylsulfonyl	CC(=O)NCNC(=O)NCS(C)(=O)=O	CC(=O)NCNC(=O)[N-]CS(C)(=O)=O	337.9
nitro	CC(=O)NCNC(=O)NC[N+](=O)[O-]	CC(=O)NCNC(=O)[N-]C[N+](=O)[O-]	338.4
cyano	CC(=O)NCNC(=O)NCC#N	CC(=O)NCNC(=O)[N-]CC#N	339.1
carbamoyl	CC(=O)NCNC(=O)NCC(N)=O	CC(=O)NCNC(=O)[N-]CC(N)=O	342.2
trifluoromethyl	CC(=O)NCNC(=O)NCC(F)(F)F	CC(=O)NCNC(=O)[N-]CC(F)(F)F	342.8
hydroxymethyl	CC(=O)NCNC(=O)NCCO	CC(=O)NCNC(=O)[N-]CCO	344.3
mercapto	CC(=O)NCNC(=O)NCS	CC(=O)NCNC(=O)[N-]CS	344.8
formyl	CC(=O)NCNC(=O)NCC=O	CC(=O)NCNC(=O)[N-]CC=O	345.2
acetamido	CC(=O)NCNC(=O)NCNC(C)=O	CC(=O)NC[N-]C(=O)NCNC(C)=O	345.6
acetyl	CC(=O)CNC(=O)NCNC(C)=O	CC(=O)C[N-]C(=O)NCNC(C)=O	345.8
methylthio	CSCNC(=O)NCNC(C)=O	CSC[N-]C(=O)NCNC(C)=O	346.9
acetoxy	CC(=O)NCNC(=O)NCOC(C)=O	CC(=O)NCNC(=O)[N-]COC(C)=O	347.4
fluoro	CC(=O)NCNC(=O)NCF	CC(=O)NCNC(=O)[N-]CF	347.8
hydroxy	CC(=O)NCNC(=O)NCO	CC(=O)NCNC(=O)[N-]CO	347.9
ethynyl	C#CCNC(=O)NCNC(C)=O	C#CC[N-]C(=O)NCNC(C)=O	348.0
phenyl	CC(=O)NCNC(=O)NCc1ccccc1	CC(=O)NCNC(=O)[N-]Cc1ccccc1	348.6
vinyl	C=CCNC(=O)NCNC(C)=O	C=CC[N-]C(=O)NCNC(C)=O	349.2
methoxycarbonyl	COC(=O)CNC(=O)NCNC(C)=O	COC(=O)C[N-]C(=O)NCNC(C)=O	349.7
amino	CC(=O)NCNC(=O)NCN	CC(=O)NCNC(=O)[N-]CN	350.4
dimethylamino	CC(=O)NCNC(=O)NCN(C)C	CC(=O)NCNC(=O)[N-]CN(C)C	350.7
methoxy	COCNC(=O)NCNC(C)=O	COC[N-]C(=O)NCNC(C)=O	350.8
benzyl	CC(=O)NCNC(=O)NCCc1ccccc1	CC(=O)NCNC(=O)[N-]CCc1ccccc1	350.9
tert-butyl	CC(=O)NCNC(=O)NCC(C)(C)C	CC(=O)NCNC(=O)[N-]CC(C)(C)C	351.3
aminomethyl	CC(=O)NCNC(=O)NCCN	CC(=O)NCNC(=O)[N-]CCN	351.5
cyclopropyl	CC(=O)NCNC(=O)NCC1CC1	CC(=O)NCNC(=O)[N-]CC1CC1	352.0
isopropyl	CC(=O)NCNC(=O)NCC(C)C	CC(=O)NCNC(=O)[N-]CC(C)C	352.2
ethyl	CCCNC(=O)NCNC(C)=O	CCC[N-]C(=O)NCNC(C)=O	352.8
methyl	CCNC(=O)NCNC(C)=O	CC[N-]C(=O)NCNC(C)=O	353.6
H	CNC(=O)NCNC(C)=O	C[N-]C(=O)NCNC(C)=O	354.1

Proton affinity

substituent	molecule	product	proton affinity (kcal/mol)
chloro	Fc1cc(Cl)n[nH]1	Fc1cc(Cl)[nH+][nH]1	203.4
ethynyl	C#Cc1cc(F)[nH]n1	C#Cc1cc(F)[nH][nH+]1	208.3
H	Fc1ccn[nH]1	Fc1cc[nH+][nH]1	208.4
mercapto	Fc1cc(S)n[nH]1	Fc1cc(S)[nH+][nH]1	208.4
methylthio	CSc1cc(F)[nH]n1	CSc1cc(F)[nH][nH+]1	212.6
methoxy	COc1cc(F)[nH]n1	COc1cc(F)[nH][nH+]1	212.9
acetoxy	CC(=O)Oc1cc(F)[nH]n1	CC(=O)Oc1cc(F)[nH][nH+]1	214.2
amino	Nc1cc(F)[nH]n1	Nc1cc(F)[nH][nH+]1	216.7